# Isomers, calculated (isolated molecules, 298.15 K, from a machine-learned potential, ±1 kJ/mol)

## C8H13NO3

| isomer | enthalpy above the lowest of these (kJ/mol) |
| --- | --- |
| CC(C)[C@@H](O)/C=C/C(=O)C(N)=O | 0 |
| CC(C)[C@@H](O)/C=C\C(=O)C(N)=O | 3 |

## C14H24N2OS

| isomer | enthalpy above the lowest of these (kJ/mol) |
| --- | --- |
| CC(=O)N[C@@H]1CCN[C@H](S[C@]23CC[C@H]2CC3)CC1 | 2 |
| CC(=O)N[C@@H]1CCN[C@@H](S[C@]23CC[C@H]2CC3)CC1 | 0 |